**Bonds broken and formed (computed, gas phase, 298.15 K, bond dissociation enthalpies in kJ/mol, machine-learned potential, ±2 kJ/mol)**

CCN=CCS + CCl -> CCS + CCN=CCl: ΔH -10 kJ/mol
  broken: C-C in CCN=CCS 352, C-Cl in CCl 350
  formed: C-C in CCS 350, C-Cl in CCN=CCl 362

CCC1CCN(O)C1 + C -> CCCC1CCN(O)C1 + [H][H]: ΔH 53 kJ/mol
  broken: C-H in CCC1CCN(O)C1 424, C-H in C 438
  formed: C-C in CCCC1CCN(O)C1 374, H-H in [H][H] 435

CSC(O)C(=O)OCC(=O)O + [H][H] -> O=CO + COC(=O)C(O)SC: ΔH -16 kJ/mol
  broken: C-C in CSC(O)C(=O)OCC(=O)O 379, H-H in [H][H] 435
  formed: C-H in O=CO 412, C-H in COC(=O)C(O)SC 418

COc1ccc(CCc2ccncc2)cc1 + [H][H] -> COc1ccccc1 + CCc1ccncc1: ΔH -28 kJ/mol
  broken: C-C in COc1ccc(CCc2ccncc2)cc1 440, H-H in [H][H] 435
  formed: C-H in COc1ccccc1 476, C-H in CCc1ccncc1 427